Calculated positions (nm), a relaxed molecule. Atoms in the order of the SMILES, hydrogens last

CC(C)[C@@H](Br)CCC1CCC1

Positions:
C1 0.2408 -0.1670 -0.1451
C2 0.2624 -0.0224 -0.1023
C3 0.3635 0.0467 -0.1928
C4 0.1330 0.0574 -0.0886
Br5 0.0434 0.0762 -0.2632
C6 0.0346 0.0005 0.0118
C7 -0.0788 0.0949 0.0488
C8 -0.1744 0.0327 0.1482
C9 -0.3044 0.1082 0.1839
C10 -0.3774 -0.0278 0.1868
C11 -0.2623 -0.0859 0.1019
H12 0.1957 -0.1713 -0.2443
H13 0.1762 -0.2209 -0.0759
H14 0.3364 -0.2191 -0.1491
H15 0.3035 -0.0230 -0.0007
H16 0.3297 0.0461 -0.2963
H17 0.4595 -0.0047 -0.1880
H18 0.3790 0.1505 -0.1629
H19 0.1574 0.1605 -0.0628
H20 -0.0063 -0.0934 -0.0261
H21 0.0917 -0.0240 0.1021
H22 -0.1342 0.1225 -0.0412
H23 -0.0372 0.1874 0.0900
H24 -0.1214 0.0054 0.2399
H25 -0.3052 0.1691 0.2741
H26 -0.3375 0.1689 0.0995
H27 -0.4781 -0.0326 0.1463
H28 -0.3775 -0.0703 0.2871
H29 -0.2284 -0.1870 0.1236
H30 -0.2836 -0.0776 -0.0048

Bonds of each atom but hydrogen, with their lengths:
C1: C2 0.1523, H12 0.1091, H13 0.1089, H14 0.1089
C2: C1 0.1523, C3 0.1523, C4 0.1526, H15 0.1096
C3: C2 0.1523, H16 0.1089, H17 0.1090, H18 0.1091
C4: C2 0.1526, Br5 0.1971, C6 0.1517, H19 0.1090
Br5: C4 0.1971
C6: C4 0.1517, C7 0.1521, H20 0.1092, H21 0.1096
C7: C6 0.1521, C8 0.1513, H22 0.1092, H23 0.1095
C8: C7 0.1513, C9 0.1545, C11 0.1547, H24 0.1094
C9: C8 0.1545, C10 0.1544, H25 0.1088, H26 0.1091
C10: C9 0.1544, C11 0.1544, H27 0.1086, H28 0.1089
C11: C8 0.1547, C10 0.1544, H29 0.1088, H30 0.1091